**Geometry, calculated (isolated molecules, Å, at the energy minimum)**

27
C9H16O2
C 2.0126 2.4101 2.0452
H 0.1119 1.4479 2.2310
O -2.4909 -0.8053 -0.5865
H 1.3718 -1.6136 -0.8043
C 0.4536 -0.9354 0.9580
H -0.4255 1.3503 -0.1785
C 1.4909 0.0517 1.3827
H 2.3924 2.0691 3.0086
H 1.1807 1.9678 -0.5765
H 2.3175 0.0509 0.6662
H 1.6275 3.4215 2.1708
C -2.6324 -0.8190 -2.9879
H -1.3238 -2.7042 0.2394
C 0.9361 1.4751 1.5111
H -3.5131 -0.2005 -2.8586
H -0.1775 -3.6217 -0.7672
C -0.5658 -2.6330 -0.5371
H 0.0254 2.9981 0.2699
C 0.3918 1.9756 0.1793
H -2.8582 -1.6864 -3.6028
O -1.1885 -2.2092 -1.7717
H 1.9040 -0.2491 2.3499
H 2.8537 2.4569 1.3507
C -2.1250 -1.2509 -1.6442
H -1.8549 -0.2470 -3.4917
H -0.4315 -1.0116 1.5840
C 0.5172 -1.6879 -0.1398
SMILES: CC(=O)OC/C=C/CC(C)C

25
C9H14O2
H 0.5968 -0.8374 -4.2059
C -0.6382 3.2220 2.4339
H 0.1166 -2.5079 -4.4599
H 1.5908 -0.7791 -0.0091
C 1.1042 -2.1363 -2.6061
C 0.3093 0.8984 1.7543
H -2.6645 2.7246 1.6571
O 2.1568 -2.3956 -2.0800
O -0.0579 -2.0374 -1.9387
C -1.8167 2.3179 2.1863
H 1.3548 1.0830 1.5006
H -2.0624 1.5981 2.9541
C -0.5334 2.1086 1.4349
H -1.2101 -0.6035 1.2104
H -0.5408 2.3958 0.3918
H 0.2659 0.7279 2.8345
C -0.1758 -0.3203 1.0337
C 0.5595 -1.0453 0.1907
H -0.1038 3.1041 3.3654
H -0.9899 -2.4600 -0.2033
C 0.9067 -1.8716 -4.0686
H -0.6943 4.2351 2.0669
C 0.0304 -2.2494 -0.5113
H 0.6597 -3.1200 -0.3356
H 1.8362 -2.0517 -4.5962
SMILES: CC(=O)OC/C=C/CC1CC1

25
C9H14O2
H 2.3203 0.4369 -0.2079
C -2.5243 3.3464 -0.7418
C 2.0707 -1.5596 0.5133
C -0.5497 -0.4571 -1.5140
H -2.3490 -0.9783 -0.4886
H -3.5919 3.1741 -0.6364
H 1.2855 -3.4963 1.2864
O -2.3128 1.0111 -0.7596
H 1.3931 -0.7030 -2.1830
C -1.5855 -0.2044 -0.4696
H -2.3164 3.5236 -1.7959
H 3.2163 -2.2342 2.2993
H -1.1631 -0.1353 0.5278
H 2.1219 -0.8096 2.5945
H 2.7551 -2.0801 -0.1443
O -0.7584 2.1676 0.3867
C 0.7718 -0.4821 -1.3207
H 0.2023 -2.0652 1.5860
C 1.1996 -2.4244 1.3751
C 1.5050 -0.2693 -0.0323
C 2.3539 -1.6686 1.9820
H -0.9338 -0.6335 -2.5120
H -2.2139 4.2087 -0.1629
C -1.7523 2.1419 -0.2936
H 0.8556 0.1907 0.7116
SMILES: CC(=O)OC/C=C\CC1CC1